**Reaction thermochemistry (computed, isolated molecules, 298.15 K, ±0.03 eV)**

| reaction | type | reaction enthalpy (eV) |
| --- | --- | --- |
| NC1C=C1c1cccs1 + chlorine (ClCl) → NC1C=C1c1sccc1Cl + hydrogen chloride (Cl) | chlorination of the aromatic ring | -1.212 |
| CCCC(C)NC(C)=O + chlorine (ClCl) → CC(=O)NC(C)CC(C)Cl + hydrogen chloride (Cl) | chlorination of a saturated carbon | -1.400 |